Geometry (computed, isolated molecules, Å, at the energy minimum)

26
C7H16N2O
H 3.4910 -0.1297 0.3824
H -0.8586 1.4275 -1.7223
H 0.6992 -2.4406 0.5057
H -2.9218 -0.5879 -1.2392
H -0.9192 2.3850 0.5343
C -1.2037 1.4194 0.9745
H -2.9898 1.2142 0.3134
H -0.6500 -0.2970 -1.9878
H 0.1924 -2.2661 -1.0300
N 1.0096 -2.2277 -0.4343
H 0.9971 -0.5888 2.1152
H -2.9325 0.5727 -2.3744
C 1.5825 0.0495 1.4517
H -0.7360 1.3596 1.9573
H 2.0251 -0.7716 -1.4931
C -0.6672 0.3018 0.0848
C 2.6464 -0.7526 0.6695
O -2.5986 1.3542 1.1874
H 1.2277 1.2114 -0.3429
H 3.0148 -1.6786 1.1065
C 1.6386 -0.9189 -0.4858
N -2.6176 0.3568 -1.4384
H -1.0367 -0.6474 0.4920
H 1.9136 0.9199 2.0129
C 0.8473 0.2923 0.1144
C -1.1536 0.4425 -1.3539

Structure: NC[C@H](CO)[C@H]1CC[C@H]1N

34
C10H20N2O2
H 2.9561 0.4529 2.0940
N -2.2041 1.2061 -2.4171
O -1.8647 -1.3809 1.7999
H 2.9483 2.1070 -0.2714
H 0.0726 1.9329 0.6069
H -1.0929 -1.8421 1.4404
H 3.4391 -0.0309 0.4771
C 1.3647 -0.4451 0.8881
C 0.8257 1.6415 -0.1234
H -2.4543 -0.9335 -0.6958
H -3.2981 1.3363 -0.6565
C -1.7876 -0.1465 -0.3284
C 2.2349 1.7961 0.4900
H 0.6786 -0.2624 1.7194
H -2.9665 0.2529 1.4070
H 2.2419 2.5600 1.2643
H 1.8157 -2.4463 1.6372
C -0.1858 -1.9223 -0.9051
C 2.6227 0.4006 1.0595
C 0.7602 0.1444 -0.3901
H 0.5991 -2.0912 -1.6504
O 0.2678 -2.5018 0.3283
H 1.4953 -0.0599 -1.1842
N -0.4626 -0.5177 -0.8408
H -1.6882 2.0042 -0.5733
C -1.9623 -0.1133 1.1884
H -1.2597 0.5980 1.6366
H -2.9098 0.5930 -2.8052
C 1.5225 -1.9404 0.7195
H 2.2704 -2.1562 -0.0547
C -2.2653 1.1669 -0.9630
H 0.6830 2.2481 -1.0162
H -1.0836 -2.4714 -1.1733
H -1.3130 0.8207 -2.7075

Structure: NC[C@H](CO)N1COC[C@H]2CCC[C@@H]21